## Binding of pairs of molecules (computed, isolated molecules, best geometry found, against the relaxed molecules far apart, from a machine-learned potential, ±0.4 kJ/mol)

{"pair": "CC[C@@H](C)F with acetonitrile, CC#N", "energy_gained_on_contact_kj_per_mol": 17.3}
{"pair": "C[C@@H]1CCCO1 with toluene, Cc1ccccc1", "energy_gained_on_contact_kj_per_mol": 20.3}
{"pair": "ClC[SiH2]C1CC1 with acetonitrile, CC#N", "energy_gained_on_contact_kj_per_mol": 20.9}
{"pair": "NCC[N+](=O)[O-] with OC=O", "energy_gained_on_contact_kj_per_mol": 56.5}
{"pair": "NC(=O)/C=C/P with uracil, O=c1cc[nH]c(=O)[nH]1", "energy_gained_on_contact_kj_per_mol": 66.3}
{"pair": "OC=O with formamide, NC=O", "energy_gained_on_contact_kj_per_mol": 67.0}

20
CC[C@@H](C)F and CC#N, energy gained on contact 17.3 kJ/mol
C -1.83 1.12 0.99
C -1.27 0.14 -0.03
C -0.17 -0.72 0.55
C -0.64 -1.75 1.54
F 0.45 -1.40 -0.51
H -2.28 0.61 1.84
H -1.04 1.78 1.37
H -2.60 1.75 0.54
H -0.85 0.69 -0.87
H -2.05 -0.51 -0.42
H 0.61 -0.08 0.99
H 0.20 -2.38 1.86
H -1.40 -2.39 1.09
H -1.05 -1.27 2.43
C 2.47 0.43 -2.26
C 2.05 1.33 -1.20
N 1.70 2.04 -0.35
H 2.13 -0.58 -2.02
H 2.03 0.73 -3.20
H 3.55 0.44 -2.35

21
ClC[SiH2]C1CC1 and CC#N, energy gained on contact 20.9 kJ/mol
Cl 2.15 -0.55 -1.14
C 1.19 -1.95 -0.55
Si 0.54 -1.61 1.18
C -0.59 -0.16 1.24
C -0.68 0.64 2.53
C -0.02 1.24 1.33
H 1.85 -2.81 -0.58
H 0.38 -2.10 -1.27
H -0.14 -2.84 1.63
H 1.70 -1.34 2.06
H -1.52 -0.24 0.69
H -0.05 0.34 3.36
H -1.65 1.01 2.81
H -0.55 2.02 0.81
H 1.05 1.35 1.35
C -0.38 1.59 -2.69
C -1.04 0.34 -2.35
N -1.57 -0.65 -2.07
H -0.58 2.33 -1.92
H 0.69 1.42 -2.77
H -0.76 1.96 -3.64